Electron affinities of radicals (calculated, isolated molecules, 298.15 K, from a machine-learned potential, ±0.4 kcal/mol)

{"radical": "NCO[CH]C(N)=O", "anion": "NCO[CH-]C(N)=O", "electron_affinity_kcal_per_mol": 27.6}
{"radical": "C=C[C](O)C(N)=O", "anion": "C=C[C-](O)C(N)=O", "electron_affinity_kcal_per_mol": 28.2}
{"radical": "COC(=O)[CH]CC(C)S", "anion": "COC(=O)[CH-]CC(C)S", "electron_affinity_kcal_per_mol": 43.3}
{"radical": "NCC(O)[CH]C(N)=O", "anion": "NCC(O)[CH-]C(N)=O", "electron_affinity_kcal_per_mol": 47.4}
{"radical": "[CH2]C(=O)OCCCCS", "anion": "[CH2-]C(=O)OCCCCS", "electron_affinity_kcal_per_mol": 47.5}
{"radical": "[NH]COCC(N)=O", "anion": "[NH-]COCC(N)=O", "electron_affinity_kcal_per_mol": 47.9}
{"radical": "CC(=O)OCCCC[S]", "anion": "CC(=O)OCCCC[S-]", "electron_affinity_kcal_per_mol": 50.7}
{"radical": "COC(=O)CCC(C)[S]", "anion": "COC(=O)CCC(C)[S-]", "electron_affinity_kcal_per_mol": 52.5}
{"radical": "O=CC(=O)[CH]CO", "anion": "O=CC(=O)[CH-]CO", "electron_affinity_kcal_per_mol": 62.9}
{"radical": "C=CC([O])C(N)=O", "anion": "C=CC([O-])C(N)=O", "electron_affinity_kcal_per_mol": 63.6}
{"radical": "NCC([O])CC(N)=O", "anion": "NCC([O-])CC(N)=O", "electron_affinity_kcal_per_mol": 69.6}
{"radical": "[NH]C(=O)COCN", "anion": "[NH-]C(=O)COCN", "electron_affinity_kcal_per_mol": 74.2}
{"radical": "[NH]C(=O)CC(O)CN", "anion": "[NH-]C(=O)CC(O)CN", "electron_affinity_kcal_per_mol": 77.2}
{"radical": "C=CC(O)C([NH])=O", "anion": "C=CC(O)C([NH-])=O", "electron_affinity_kcal_per_mol": 79.1}
{"radical": "C=CC1=NN=N[N]1", "anion": "C=Cc1nnn[n-]1", "electron_affinity_kcal_per_mol": 87.4}